**Bond dissociation enthalpy by substituent (computed, isolated molecules, 298.15 K, machine-learned potential, ±0.6 kcal/mol)**

substituent: molecule, product, bond dissociation enthalpy (kcal/mol)
tert-butyl: CC(C)(C)c1cccc(C(=O)OCC(N)=O)c1, CC(C)(C)c1[c]ccc(C(=O)OCC(N)=O)c1 + [H], 111.5
dimethylamino: CN(C)c1cccc(C(=O)OCC(N)=O)c1, CN(C)c1[c]ccc(C(=O)OCC(N)=O)c1 + [H], 111.7
isopropyl: CC(C)c1cccc(C(=O)OCC(N)=O)c1, CC(C)c1[c]ccc(C(=O)OCC(N)=O)c1 + [H], 112.2
acetyl: CC(=O)c1cccc(C(=O)OCC(N)=O)c1, CC(=O)c1[c]ccc(C(=O)OCC(N)=O)c1 + [H], 112.2
methylthio: CSc1cccc(C(=O)OCC(N)=O)c1, CSc1[c]ccc(C(=O)OCC(N)=O)c1 + [H], 112.6
methyl: Cc1cccc(C(=O)OCC(N)=O)c1, Cc1[c]ccc(C(=O)OCC(N)=O)c1 + [H], 112.7
aminomethyl: NCc1cccc(C(=O)OCC(N)=O)c1, NCc1[c]ccc(C(=O)OCC(N)=O)c1 + [H], 112.7
hydroxymethyl: NC(=O)COC(=O)c1cccc(CO)c1, NC(=O)COC(=O)c1cc[c]c(CO)c1 + [H], 112.9
vinyl: C=Cc1cccc(C(=O)OCC(N)=O)c1, C=Cc1[c]ccc(C(=O)OCC(N)=O)c1 + [H], 113.2
acetamido: CC(=O)Nc1cccc(C(=O)OCC(N)=O)c1, CC(=O)Nc1[c]ccc(C(=O)OCC(N)=O)c1 + [H], 113.2
methoxy: COc1cccc(C(=O)OCC(N)=O)c1, COc1[c]ccc(C(=O)OCC(N)=O)c1 + [H], 113.4
hydroxy: NC(=O)COC(=O)c1cccc(O)c1, NC(=O)COC(=O)c1cc[c]c(O)c1 + [H], 113.9
carboxy: NC(=O)COC(=O)c1cccc(C(=O)O)c1, NC(=O)COC(=O)c1cc[c]c(C(=O)O)c1 + [H], 114.2
ethynyl: C#Cc1cccc(C(=O)OCC(N)=O)c1, C#Cc1[c]ccc(C(=O)OCC(N)=O)c1 + [H], 114.2
bromo: NC(=O)COC(=O)c1cccc(Br)c1, NC(=O)COC(=O)c1cc[c]c(Br)c1 + [H], 114.2
trifluoromethyl: NC(=O)COC(=O)c1cccc(C(F)(F)F)c1, NC(=O)COC(=O)c1cc[c]c(C(F)(F)F)c1 + [H], 114.4
methylsulfonyl: CS(=O)(=O)c1cccc(C(=O)OCC(N)=O)c1, CS(=O)(=O)c1[c]ccc(C(=O)OCC(N)=O)c1 + [H], 114.7
cyano: N#Cc1cccc(C(=O)OCC(N)=O)c1, N#Cc1[c]ccc(C(=O)OCC(N)=O)c1 + [H], 114.8
fluoro: NC(=O)COC(=O)c1cccc(F)c1, NC(=O)COC(=O)c1cc[c]c(F)c1 + [H], 115.5
nitro: NC(=O)COC(=O)c1cccc([N+](=O)[O-])c1, NC(=O)COC(=O)c1cc[c]c([N+](=O)[O-])c1 + [H], 115.9

fluoro: CN(C)c1cccc(C(=O)NCF)c1, CN(C)c1cccc([C]=O)c1 + [NH]CF, 95.1
chloro: CN(C)c1cccc(C(=O)NCCl)c1, CN(C)c1cccc([C]=O)c1 + [NH]CCl, 95.7
H: CNC(=O)c1cccc(N(C)C)c1, C[NH] + CN(C)c1cccc([C]=O)c1, 96.0
methyl: CCNC(=O)c1cccc(N(C)C)c1, CC[NH] + CN(C)c1cccc([C]=O)c1, 96.1
bromo: CN(C)c1cccc(C(=O)NCBr)c1, CN(C)c1cccc([C]=O)c1 + [NH]CBr, 96.2
ethyl: CCCNC(=O)c1cccc(N(C)C)c1, CCC[NH] + CN(C)c1cccc([C]=O)c1, 96.2
cyclopropyl: CN(C)c1cccc(C(=O)NCC2CC2)c1, CN(C)c1cccc([C]=O)c1 + [NH]CC1CC1, 96.2
ethynyl: C#CCNC(=O)c1cccc(N(C)C)c1, C#CC[NH] + CN(C)c1cccc([C]=O)c1, 96.3
isopropyl: CC(C)CNC(=O)c1cccc(N(C)C)c1, CC(C)C[NH] + CN(C)c1cccc([C]=O)c1, 96.3
cyano: CN(C)c1cccc(C(=O)NCC#N)c1, CN(C)c1cccc([C]=O)c1 + N#CC[NH], 96.3
amino: CN(C)c1cccc(C(=O)NCN)c1, CN(C)c1cccc([C]=O)c1 + [NH]CN, 96.4
mercapto: CN(C)c1cccc(C(=O)NCS)c1, CN(C)c1cccc([C]=O)c1 + [NH]CS, 96.5
hydroxymethyl: CN(C)c1cccc(C(=O)NCCO)c1, CN(C)c1cccc([C]=O)c1 + [NH]CCO, 96.6
methoxy: COCNC(=O)c1cccc(N(C)C)c1, COC[NH] + CN(C)c1cccc([C]=O)c1, 96.7
carboxy: CN(C)c1cccc(C(=O)NCC(=O)O)c1, CN(C)c1cccc([C]=O)c1 + [NH]CC(=O)O, 96.7
trifluoromethyl: CN(C)c1cccc(C(=O)NCC(F)(F)F)c1, CN(C)c1cccc([C]=O)c1 + [NH]CC(F)(F)F, 97.0
formyl: CN(C)c1cccc(C(=O)NCC=O)c1, CN(C)c1cccc([C]=O)c1 + [NH]CC=O, 97.4
acetyl: CC(=O)CNC(=O)c1cccc(N(C)C)c1, CC(=O)C[NH] + CN(C)c1cccc([C]=O)c1, 97.5
hydroxy: CN(C)c1cccc(C(=O)NCO)c1, CN(C)c1cccc([C]=O)c1 + [NH]CO, 97.7
methylsulfonyl: CN(C)c1cccc(C(=O)NCS(C)(=O)=O)c1, CN(C)c1cccc([C]=O)c1 + CS(=O)(=O)C[NH], 98.3

benzyl: Nc1ccc(NC(=O)NCc2ccccc2)cc1, Nc1ccc([N]C(=O)NCc2ccccc2)cc1 + [H], 85.8
ethyl: CCNC(=O)Nc1ccc(N)cc1, CCNC(=O)[N]c1ccc(N)cc1 + [H], 86.9
H: NC(=O)Nc1ccc(N)cc1, NC(=O)[N]c1ccc(N)cc1 + [H], 87.4
methoxy: CONC(=O)Nc1ccc(N)cc1, CONC(=O)[N]c1ccc(N)cc1 + [H], 90.5
phenoxy: Nc1ccc(NC(=O)NOc2ccccc2)cc1, Nc1ccc([N]C(=O)NOc2ccccc2)cc1 + [H], 90.9
nitro: Nc1ccc(NC(=O)N[N+](=O)[O-])cc1, Nc1ccc([N]C(=O)N[N+](=O)[O-])cc1 + [H], 93.0